# Computed conformers (gas phase, atoms numbered as in the SMILES, hydrogens last, machine-learned potential, ±0.1 kcal/mol)

## CC(C)c1cccc(S(=O)(=O)NCCN)c1

| conformer | shape | relative energy (kcal/mol) |
| --- | --- | --- |
| 1 | C1-C2-C4-C5 125°; C7-C8-S9-O10 32°; C8-S9-N12-C13 -62°; S9-N12-C13-C14 177°; N12-C13-C14-N15 -58° | 0.00 |
| 2 | C1-C2-C4-C5 63°; C7-C8-S9-O10 -147°; C8-S9-N12-C13 -61°; S9-N12-C13-C14 100°; N12-C13-C14-N15 54° | 0.45 |
| 3 | C1-C2-C4-C5 121°; C7-C8-S9-O10 43°; C8-S9-N12-C13 -87°; S9-N12-C13-C14 -89°; N12-C13-C14-N15 -57° | 1.19 |
| 4 | C1-C2-C4-C5 116°; C7-C8-S9-O10 -26°; C8-S9-N12-C13 61°; S9-N12-C13-C14 162°; N12-C13-C14-N15 53° | 1.49 |
| 5 | C1-C2-C4-C5 115°; C7-C8-S9-O10 154°; C8-S9-N12-C13 61°; S9-N12-C13-C14 161°; N12-C13-C14-N15 53° | 1.60 |

## CC(C)c1cccc(S(=O)(=O)NCCl)c1

| conformer | shape | relative energy (kcal/mol) |
| --- | --- | --- |
| 1 | C1-C2-C4-C5 120°; C7-C8-S9-O10 29°; C8-S9-N12-C13 -74°; S9-N12-C13-Cl14 85° | 0.00 |
| 2 | C1-C2-C4-C5 117°; C7-C8-S9-O10 13°; C8-S9-N12-C13 72°; S9-N12-C13-Cl14 -85° | 0.37 |
| 3 | C1-C2-C4-C5 62°; C7-C8-S9-O10 13°; C8-S9-N12-C13 72°; S9-N12-C13-Cl14 -85° | 0.44 |
| 4 | C1-C2-C4-C5 -118°; C7-C8-S9-O10 24°; C8-S9-N12-C13 65°; S9-N12-C13-Cl14 154° | 3.62 |

## CCCNS(=O)(=O)c1cccc(Br)c1

| conformer | shape | relative energy (kcal/mol) |
| --- | --- | --- |
| 1 | C1-C2-C3-N4 65°; C2-C3-N4-S5 -161°; C3-N4-S5-O6 51°; N4-S5-C8-C9 -89° | 0.00 |
| 2 | C1-C2-C3-N4 179°; C2-C3-N4-S5 169°; C3-N4-S5-O6 -53°; N4-S5-C8-C9 -91° | 0.04 |
| 3 | C1-C2-C3-N4 65°; C2-C3-N4-S5 -161°; C3-N4-S5-O6 51°; N4-S5-C8-C9 92° | 0.06 |
| 4 | C1-C2-C3-N4 62°; C2-C3-N4-S5 163°; C3-N4-S5-O6 -52°; N4-S5-C8-C9 87° | 0.12 |
| 5 | C1-C2-C3-N4 -62°; C2-C3-N4-S5 -163°; C3-N4-S5-O6 53°; N4-S5-C8-C9 93° | 0.18 |

## CCCNS(=O)(=O)c1cccc(C#N)c1

| conformer | shape | relative energy (kcal/mol) |
| --- | --- | --- |
| 1 | C1-C2-C3-N4 -179°; C2-C3-N4-S5 -167°; C3-N4-S5-O6 -176°; N4-S5-C8-C9 -91° | 0.00 |
| 2 | C1-C2-C3-N4 -179°; C2-C3-N4-S5 -168°; C3-N4-S5-O6 -176°; N4-S5-C8-C9 91° | 0.07 |
| 3 | C1-C2-C3-N4 65°; C2-C3-N4-S5 -160°; C3-N4-S5-O6 -178°; N4-S5-C8-C9 90° | 0.10 |
| 4 | C1-C2-C3-N4 -62°; C2-C3-N4-S5 -162°; C3-N4-S5-O6 51°; N4-S5-C8-C9 -89° | 0.15 |
| 5 | C1-C2-C3-N4 65°; C2-C3-N4-S5 -156°; C3-N4-S5-O6 -28°; N4-S5-C8-C9 76° | 0.70 |

## CCCNS(=O)(=O)c1cccc(C(=O)OC)c1

| conformer | shape | relative energy (kcal/mol) |
| --- | --- | --- |
| 1 | C1-C2-C3-N4 179°; C2-C3-N4-S5 168°; C3-N4-S5-O6 -52°; N4-S5-C8-C9 90°; C11-C12-C13-O14 0° | 0.00 |
| 2 | C1-C2-C3-N4 179°; C2-C3-N4-S5 169°; C3-N4-S5-O6 175°; N4-S5-C8-C9 -93°; C11-C12-C13-O14 -1° | 0.05 |
| 3 | C1-C2-C3-N4 -65°; C2-C3-N4-S5 159°; C3-N4-S5-O6 -51°; N4-S5-C8-C9 94°; C11-C12-C13-O14 -177° | 0.32 |
| 4 | C1-C2-C3-N4 -179°; C2-C3-N4-S5 -169°; C3-N4-S5-O6 54°; N4-S5-C8-C9 99°; C11-C12-C13-O14 -175° | 0.37 |
| 5 | C1-C2-C3-N4 65°; C2-C3-N4-S5 -156°; C3-N4-S5-O6 -164°; N4-S5-C8-C9 68°; C11-C12-C13-O14 -2° | 0.79 |

## CCCNS(=O)(=O)c1cccc(C(C)(C)C)c1

| conformer | shape | relative energy (kcal/mol) |
| --- | --- | --- |
| 1 | C1-C2-C3-N4 -65°; C2-C3-N4-S5 161°; C3-N4-S5-O6 -53°; N4-S5-C8-C9 86°; C11-C12-C13-C14 -1° | 0.00 |
| 2 | C1-C2-C3-N4 -180°; C2-C3-N4-S5 169°; C3-N4-S5-O6 -52°; N4-S5-C8-C9 -91°; C11-C12-C13-C14 0° | 0.14 |
| 3 | C1-C2-C3-N4 -65°; C2-C3-N4-S5 163°; C3-N4-S5-O6 176°; N4-S5-C8-C9 -93°; C11-C12-C13-C14 -61° | 0.15 |
| 4 | C1-C2-C3-N4 -62°; C2-C3-N4-S5 -165°; C3-N4-S5-O6 -174°; N4-S5-C8-C9 95°; C11-C12-C13-C14 -178° | 0.27 |
| 5 | C1-C2-C3-N4 -57°; C2-C3-N4-S5 -74°; C3-N4-S5-O6 -18°; N4-S5-C8-C9 71°; C11-C12-C13-C14 0° | 0.43 |